## Computed conformers of Cc1ccc([C@@H](Cl)CCF)cc1 (isolated molecules, atoms numbered as in the SMILES, hydrogens last, machine-learned potential, ±0.4 kJ/mol)

| conformer | shape | ΔE (kJ/mol) |
| --- | --- | --- |
| 1 | C4-C5-C6-Cl7 -56°; C5-C6-C8-C9 60°; C6-C8-C9-F10 60° | 0.00 |
| 2 | C4-C5-C6-Cl7 119°; C5-C6-C8-C9 173°; C6-C8-C9-F10 -62° | 0.38 |
| 3 | C4-C5-C6-Cl7 115°; C5-C6-C8-C9 173°; C6-C8-C9-F10 -175° | 5.56 |
| 4 | C4-C5-C6-Cl7 118°; C5-C6-C8-C9 59°; C6-C8-C9-F10 178° | 6.14 |
| 5 | C4-C5-C6-Cl7 -61°; C5-C6-C8-C9 65°; C6-C8-C9-F10 -75° | 10.51 |